Conformers, calculated (gas phase, atoms numbered as in the SMILES, hydrogens last, machine-learned potential, ±0.4 kJ/mol):

O=C1CC[C@@H](C(F)(F)F)C[C@@H]1CO:

conformer,shape,relative energy (kJ/mol)
1,C4-C5-C6-F7 -53°; C10-C11-C12-O13 173°; C11-C12-O13-H24 62°; hydrogen bond O13-H···O1 2.09 Å,0.00
2,C4-C5-C6-F7 61°; C10-C11-C12-O13 -64°; C11-C12-O13-H24 -177°,0.76
3,C4-C5-C6-F7 61°; C10-C11-C12-O13 -169°; C11-C12-O13-H24 -49°,3.99
4,C4-C5-C6-F7 -59°; C10-C11-C12-O13 57°; C11-C12-O13-H24 70°,4.95
5,C4-C5-C6-F7 -61°; C10-C11-C12-O13 168°; C11-C12-O13-H24 44°; hydrogen bond O13-H···O1 2.04 Å,7.11

O=C1CC[C@@H](C(F)(F)F)C[C@H]1CO:

conformer,shape,relative energy (kJ/mol)
1,C4-C5-C6-F7 -58°; C10-C11-C12-O13 -174°; C11-C12-O13-H24 -67°; hydrogen bond O13-H···O1 2.14 Å,0.00
2,C4-C5-C6-F7 -59°; C10-C11-C12-O13 61°; C11-C12-O13-H24 70°; hydrogen bond O13-H···O1 2.18 Å,0.47
3,C4-C5-C6-F7 62°; C10-C11-C12-O13 -61°; C11-C12-O13-H24 -180°,8.87
4,C4-C5-C6-F7 177°; C10-C11-C12-O13 -172°; C11-C12-O13-H24 -61°; hydrogen bond O13-H···O1 2.07 Å,12.40
5,C4-C5-C6-F7 -178°; C10-C11-C12-O13 -59°; C11-C12-O13-H24 -82°,12.72

O=C1CC[C@@H](C(F)(F)F)C[C@H]1Cc1ccccc1:

conformer,shape,relative energy (kJ/mol)
1,C4-C5-C6-F7 63°; C10-C11-C12-C13 -63°; C11-C12-C13-C14 103°,0.00
2,C4-C5-C6-F7 61°; C10-C11-C12-C13 -161°; C11-C12-C13-C14 83°,2.42
3,C4-C5-C6-F7 -178°; C10-C11-C12-C13 48°; C11-C12-C13-C14 83°,2.77
4,C4-C5-C6-F7 -62°; C10-C11-C12-C13 55°; C11-C12-C13-C14 85°,11.53

O=C1CC[C@@H](C(F)(F)F)C[C@@H]1Cl:

conformer,shape,relative energy (kJ/mol)
1,C4-C5-C6-F7 -178°,0.00
2,C4-C5-C6-F7 -175°,12.40
3,C4-C5-C6-F7 -53°,20.17

O=C1CC[C@@H](C(F)(F)F)C[C@@H]1F:

conformer,shape,relative energy (kJ/mol)
1,C4-C5-C6-F7 -58°,0.00
2,C4-C5-C6-F7 -62°,17.44
3,C4-C5-C6-F7 -173°,18.74

O=C1CC[C@@H](C(F)(F)F)C[C@H]1F:

conformer,shape,relative energy (kJ/mol)
1,C4-C5-C6-F7 -58°,0.00
2,C4-C5-C6-F7 176°,12.49
3,C4-C5-C6-F7 177°,15.27